Conformers (computed, isolated molecules, atoms numbered as in the SMILES, hydrogens last, from a machine-learned potential, ±0.4 kJ/mol)

**C/C(=C/C#N)CO**

| conformer | shape | energy above the lowest (kJ/mol) |
| --- | --- | --- |
| 1 | C1-C2-C6-O7 -60°; C2-C6-O7-H14 -74° | 0.00 |
| 2 | C1-C2-C6-O7 -45°; C2-C6-O7-H14 -178° | 2.01 |
| 3 | C1-C2-C6-O7 -47°; C2-C6-O7-H14 83° | 6.21 |
| 4 | C1-C2-C6-O7 180°; C2-C6-O7-H14 -180° | 15.46 |

**C/C(=C\C#N)CO**

| conformer | shape | energy above the lowest (kJ/mol) |
| --- | --- | --- |
| 1 | C1-C2-C6-O7 175°; C2-C6-O7-H14 -73° | 0.00 |
| 2 | C1-C2-C6-O7 180°; C2-C6-O7-H14 -179° | 0.30 |
| 3 | C1-C2-C6-O7 -58°; C2-C6-O7-H14 -66° | 2.63 |
| 4 | C1-C2-C6-O7 53°; C2-C6-O7-H14 -172° | 5.35 |
| 5 | C1-C2-C6-O7 -56°; C2-C6-O7-H14 81° | 7.26 |

**C/C(=C\C#N)c1ccco1**

| conformer | shape | energy above the lowest (kJ/mol) |
| --- | --- | --- |
| 1 | C1-C2-C6-C7 -1° | 0.00 |
| 2 | C1-C2-C6-C7 180° | 7.51 |